**Reaction enthalpies from bond strengths, computed (gas phase, 298.15 K, bond dissociation enthalpies in kcal/mol, ±0.5 kcal/mol)**

CN(CO)C(=O)CS(C)(=O)=O + CCl → C + CS(=O)(=O)CC(=O)N(CO)CCl; broken H-C in CN(CO)C(=O)CS(C)(=O)=O 97.1, C-Cl in CCl 83.6; formed H-C in C 104.7, C-Cl in CS(=O)(=O)CC(=O)N(CO)CCl 80.5; ΔH 180.7 - 185.2 = -4.5 kcal/mol

O=C1CCC(CF)N1 + [H][H] → F + CC1CCC(=O)N1; broken F-C in O=C1CCC(CF)N1 112.9, H-H in [H][H] 104.1; formed F-H in F 136.3, C-H in CC1CCC(=O)N1 102.1; ΔH 217.0 - 238.4 = -21.4 kcal/mol

COCSC(=O)CN + ClCl → NCC(=O)SCOCCl + Cl; broken C-H in COCSC(=O)CN 97.2, Cl-Cl in ClCl 57.8; formed C-Cl in NCC(=O)SCOCCl 82.2, H-Cl in Cl 103.0; ΔH 155.0 - 185.2 = -30.2 kcal/mol